**Enthalpies of isomers (computed, gas phase, 298.15 K, ±1.2 kJ/mol)**

C4H7N3O

isomer: relative enthalpy (kJ/mol)
- Nc1nc(CO)c[nH]1: 0.0
- CNC(=O)[C@@H](N)C#N: 7.3
- COc1cc(N)[nH]n1: 90.6
- CNc1n[nH]cc1O: 99.8
- Nc1c[nH]c(NO)c1: 193.7

C8H10O

- C#CC/C=C/OCC=C: 0.0
- C#CC/C=C\OCC=C: 1.0